## Deprotonation enthalpies (computed, gas phase, 298.15 K, ±0.4 kcal/mol)

### NCC=CBr

ion formed: atom | deprotonation enthalpy (kcal/mol)
[NH-]CC=CBr: N | 386.3

### NCC=CCC(=O)O

NCC=CCC(=O)[O-]: O | 340.1
NCC=C[CH-]C(=O)O: C | 352.7

### NCC=CCl

[NH-]CC=CCl: N | 387.4

### O=C(C=CC1CC1)OO

O=C(C=CC1CC1)O[O-]: O | 357.9

### O=C(O)C=CB(O)O

O=C(O)C=CB([O-])O: O | 351.4

### O=C(O)C=CCCl

O=C([O-])C=CCCl: O | 338.2

### O=C(O)C=CCO

O=C([O-])C=CCO: O | 334.4

### O=C(O)C=CS

O=C(O)C=C[S-]: S | 322.9

### O=C(O)C=C[N+](=O)[O-]

O=C([O-])C=C[N+](=O)[O-]: O | 327.0